## Calculated geometry and vibrations (gas phase, Å, at the energy minimum)

### Cl[C@H]1CCN=N1, C3H5ClN2

Harmonic vibrations (cm^-1): 104, 257, 340, 492, 659, 765, 822, 856, 912, 918, 973, 1037, 1067, 1164, 1228, 1266, 1287, 1325, 1331, 1477, 1494, 1590, 3074, 3079, 3141, 3157, 3161
Zero-point energy: 52.9 kcal/mol
Entropy at 298.15 K (vibrations below 60 cm^-1 counted as 60): 315.1 J/(mol K)
Rotational constants (GHz): 5.828, 2.377, 2.064

11
C3H5ClN2
Cl 1.27 0.63 1.96
C -0.06 -0.21 1.14
C -0.59 0.56 -0.06
C 0.24 -0.03 -1.18
N 0.68 -1.35 -0.67
N 0.52 -1.46 0.56
H -0.79 -0.47 1.90
H -1.65 0.32 -0.20
H -0.48 1.63 0.06
H 1.15 0.54 -1.39
H -0.29 -0.18 -2.11

### N#C[C@H]1CCN=N1, C4H5N3

Harmonic vibrations (cm^-1): 89, 169, 232, 412, 524, 531, 618, 785, 842, 886, 910, 958, 1004, 1047, 1104, 1182, 1218, 1260, 1304, 1323, 1369, 1485, 1508, 1604, 2301, 3067, 3070, 3094, 3139, 3158
Zero-point energy: 57.5 kcal/mol
Entropy at 298.15 K (vibrations below 60 cm^-1 counted as 60): 327.9 J/(mol K)
Rotational constants (GHz): 6.971, 2.011, 1.688

12
C4H5N3
N 1.73 2.62 -0.77
C 1.29 1.68 -0.27
C 0.70 0.50 0.35
C -0.77 0.27 0.01
C -0.82 -1.25 -0.08
N 0.59 -1.66 -0.34
N 1.40 -0.75 -0.13
H 0.88 0.54 1.43
H -1.01 0.73 -0.94
H -1.43 0.68 0.77
H -1.44 -1.64 -0.88
H -1.11 -1.73 0.85

### N#Cc1ccc([C@H]2CCN=N2)cc1, C10H9N3

Harmonic vibrations (cm^-1): 23, 59, 81, 134, 166, 208, 290, 327, 392, 406, 487, 532, 551, 567, 610, 654, 739, 762, 809, 840, 846, 856, 877, 912, 939, 974, 980, 991, 1013, 1041, 1087, 1129, 1176, 1199, 1217, 1221, 1228, 1275, 1298, 1317, 1320, 1340, 1370, 1443, 1484, 1504, 1550, 1596, 1615, 1662, 2281, 3041, 3062, 3073, 3132, 3143, 3181, 3195, 3210, 3212
Zero-point energy: 108.1 kcal/mol
Entropy at 298.15 K (vibrations below 60 cm^-1 counted as 60): 431.3 J/(mol K)
Rotational constants (GHz): 2.943, 0.376, 0.356

22
C10H9N3
N 5.37 -0.49 0.99
C 4.25 -0.43 0.69
C 2.86 -0.36 0.33
C 2.27 0.88 0.08
C 0.92 0.94 -0.26
C 0.16 -0.23 -0.36
C -1.30 -0.16 -0.66
C -2.21 0.01 0.56
C -3.31 0.90 -0.00
N -2.69 1.57 -1.18
N -1.64 1.02 -1.52
C 0.77 -1.46 -0.13
C 2.11 -1.53 0.22
H 2.85 1.78 0.16
H 0.46 1.90 -0.46
H -1.59 -1.04 -1.25
H -2.57 -0.94 0.95
H -1.66 0.52 1.35
H -4.16 0.33 -0.38
H -3.68 1.66 0.67
H 0.19 -2.37 -0.22
H 2.59 -2.49 0.40